**Geometry, calculated (gas phase, Å, at the energy minimum)**

43
C15H20N2O3S3
C -2.302 2.890 0.926
N -2.054 -2.554 -0.258
H -2.347 -0.671 -0.995
H 2.394 1.028 -2.333
N -1.398 3.397 1.753
H 2.091 -2.982 -3.932
C 0.556 -2.487 -0.988
C -0.484 2.561 2.276
C 1.726 2.427 3.543
C 1.137 -1.108 -1.167
S 1.294 0.773 4.114
H -3.301 -1.078 0.460
H -3.125 1.215 -0.127
S -1.042 -3.024 -1.465
H 0.753 4.189 2.774
H 1.699 -0.764 -0.308
H -0.302 -0.380 -2.598
C -0.446 1.198 1.988
H -2.037 -3.166 0.544
H 2.655 -2.672 -1.599
O -1.322 -0.626 0.814
C 1.561 -2.172 -3.435
C 0.482 3.231 3.220
H 0.141 0.781 -1.355
H 2.295 2.899 4.341
C 0.564 0.236 2.560
C 1.592 0.588 -2.924
C -1.407 0.699 1.095
H -0.056 3.454 4.143
C 0.528 -0.008 -2.003
H 0.524 -2.208 -3.748
H 0.814 -2.986 -0.063
H 1.363 0.055 1.837
C -2.333 -1.180 -0.031
S 2.342 -0.646 -4.048
H 1.157 1.369 -3.544
O -1.043 -4.447 -1.412
H -3.026 3.587 0.524
H 2.380 2.334 2.674
H 0.089 -0.723 2.754
O -1.466 -2.316 -2.630
C -2.361 1.550 0.557
C 1.715 -2.262 -1.939
SMILES: O=S(=O)(NCOc1ccnc2c1CSCC2)[C@@H]1[C@@H]2CCSC[C@@H]21